## Bond lengths and angles (computed, gas phase, atoms numbered as in the SMILES, hydrogens last)

### C=CN1C[C@H](C(C)=O)CC1=O

bond: length (Å)
C1=C2: 1.335
C2-N3: 1.388
N3-C4: 1.451
C4-C5: 1.530
C5-C6: 1.514
C6-C7: 1.506
C6=O8: 1.211
C5-C9: 1.534
C9-C10: 1.517
C10=O11: 1.211
C10-N3: 1.375

angle: value (degrees)
C1-C2-N3: 124.4
C2-N3-C4: 123.7
C2-N3-C10: 122.0
C4-N3-C10: 113.9
N3-C4-C5: 103.2
C4-C5-C6: 113.7
C4-C5-C9: 104.2
C6-C5-C9: 114.1
C5-C6-C7: 116.2
C5-C6-O8: 121.6
C7-C6-O8: 122.1
C5-C9-C10: 103.9
C9-C10-O11: 126.9
C9-C10-N3: 107.4

### Nc1ccc([C@](N)(O)CC(F)(F)F)cc1

bond: length (Å)
N1-C2: 1.396
C2:C3: 1.396
C3:C4: 1.387
C4:C5: 1.394
C5-C6: 1.518
C6-N7: 1.443
C6-O8: 1.424
C6-C9: 1.541
C9-C10: 1.506
C10-F11: 1.340
C10-F12: 1.350
C10-F13: 1.335
C5:C14: 1.392
C14:C15: 1.388
C15:C2: 1.395

angle: value (degrees)
N1-C2-C3: 120.7
N1-C2-C15: 120.7
C3-C2-C15: 118.6
C2-C3-C4: 120.5
C3-C4-C5: 121.0
C4-C5-C6: 120.1
C4-C5-C14: 118.5
C6-C5-C14: 121.4
C5-C6-N7: 108.8
C5-C6-O8: 106.1
C5-C6-C9: 107.5
N7-C6-O8: 113.9
N7-C6-C9: 109.9
O8-C6-C9: 110.2

### C=C/C=C(/NC(C)=O)C(=O)F

bond: length (Å)
C1=C2: 1.342
C2-C3: 1.448
C3=C4: 1.355
C4-N5: 1.403
N5-C6: 1.371
C6-C7: 1.509
C6=O8: 1.216
C4-C9: 1.476
C9=O10: 1.191
C9-F11: 1.336

angle: value (degrees)
C1-C2-C3: 120.0
C2-C3-C4: 129.1
C3-C4-N5: 124.3
C3-C4-C9: 126.8
N5-C4-C9: 108.9
C4-N5-C6: 128.5
N5-C6-C7: 113.8
N5-C6-O8: 123.8
C7-C6-O8: 122.4
C4-C9-O10: 125.1
C4-C9-F11: 114.8
O10-C9-F11: 120.1